Electron affinities of radicals, computed (gas phase, 298.15 K, machine-learned potential, ±2 kJ/mol)

radical	anion	electron affinity (kJ/mol)
[O]Cc1cccc(S)c1	[O-]Cc1cccc(S)c1	224
OCc1cccc([S])c1	OCc1cccc([S-])c1	243